## Enthalpies of homolysis, calculated (isolated molecules, 298.15 K, some bonds left out, ±0.5 kcal/mol)

### Cc1ccc(CCOS(C)(=O)=O)cc1

bond	radicals formed	enthalpy of homolysis (kcal/mol)
C-S	Cc1ccc(CCO[S](=O)=O)cc1 + [CH3] (methyl radical)	78.2
C-C	[CH2]c1ccc(C)cc1 + [CH2]OS(C)(=O)=O	80.0
O-S	Cc1ccc(CC[O])cc1 + C[S](=O)=O	82.8
C-H	[CH2]c1ccc(CCOS(C)(=O)=O)cc1 + [H] (hydrogen atom)	89.5
C-H	Cc1ccc([CH]COS(C)(=O)=O)cc1 + [H] (hydrogen atom)	89.7
C-O	[CH2]Cc1ccc(C)cc1 + CS([O])(=O)=O	90.3
C-H	Cc1ccc(C[CH]OS(C)(=O)=O)cc1 + [H] (hydrogen atom)	98.6
C-C	[CH3] (methyl radical) + CS(=O)(=O)OCCc1cc[c]cc1	103.7
C-H	[CH2]S(=O)(=O)OCCc1ccc(C)cc1 + [H] (hydrogen atom)	104.3
C-C	Cc1cc[c]cc1 + [CH2]COS(C)(=O)=O	105.7
C-H	Cc1c[c]c(CCOS(C)(=O)=O)cc1 + [H] (hydrogen atom)	112.3
C-H	Cc1[c]cc(CCOS(C)(=O)=O)cc1 + [H] (hydrogen atom)	112.6

### C#CCCCO[N+](=O)[O-]

bond	radicals formed	enthalpy of homolysis (kcal/mol)
N-O	C#CCCC[O] + O=[N+][O-]	41.4
C-C	C#C[CH2] + [CH2]CO[N+](=O)[O-]	79.8
C-O	C#CCC[CH2] + [O][N+](=O)[O-]	83.7
C-H	C#C[CH]CCO[N+](=O)[O-] + [H] (hydrogen atom)	90.1
C-C	C#CC[CH2] + [CH2]O[N+](=O)[O-]	91.5
C-H	C#CC[CH]CO[N+](=O)[O-] + [H] (hydrogen atom)	100.9
C-C	[C]#C + [CH2]CCO[N+](=O)[O-]	125.7
C-H	[C]#CCCCO[N+](=O)[O-] + [H] (hydrogen atom)	133.4

### C=CCC(C)O[N+](=O)[O-]

bond	radicals formed	enthalpy of homolysis (kcal/mol)
N-O	C=CCC(C)[O] + O=[N+][O-]	42.6
C-O	C=CC[CH]C + [O][N+](=O)[O-]	84.7
C-H	C=C[CH]C(C)O[N+](=O)[O-] + [H] (hydrogen atom)	86.7
C-C	[CH]=C (vinyl radical) + [CH2]C(C)O[N+](=O)[O-]	101.2
C-H	[CH2]C(CC=C)O[N+](=O)[O-] + [H] (hydrogen atom)	102.9
C-H	C=[C]CC(C)O[N+](=O)[O-] + [H] (hydrogen atom)	108.3
C-H	[CH]=CCC(C)O[N+](=O)[O-] + [H] (hydrogen atom)	111.4

### C=CCCCO[N+](=O)[O-]

bond	radicals formed	enthalpy of homolysis (kcal/mol)
N-O	C=CCCC[O] + O=[N+][O-]	41.8
C-C	[CH2]C=C (allyl radical) + [CH2]CO[N+](=O)[O-]	76.2
C-O	[CH2]CCC=C + [O][N+](=O)[O-]	84.1
C-H	C=C[CH]CCO[N+](=O)[O-] + [H] (hydrogen atom)	86.3
C-C	[CH2]CC=C + [CH2]O[N+](=O)[O-]	91.1
C-H	C=CC[CH]CO[N+](=O)[O-] + [H] (hydrogen atom)	100.0
C-C	[CH]=C (vinyl radical) + [CH2]CCO[N+](=O)[O-]	101.1
C-H	C=[C]CCCO[N+](=O)[O-] + [H] (hydrogen atom)	107.9
C-H	[CH]=CCCCO[N+](=O)[O-] + [H] (hydrogen atom)	111.4

### CC#CCCO[N+](=O)[O-]

bond	radicals formed	enthalpy of homolysis (kcal/mol)
N-O	CC#CCC[O] + O=[N+][O-]	40.8
C-C	[CH2]C#CC + [CH2]O[N+](=O)[O-]	78.5
C-O	[CH2]CC#CC + [O][N+](=O)[O-]	83.7
C-H	CC#C[CH]CO[N+](=O)[O-] + [H] (hydrogen atom)	89.2
C-H	[CH2]C#CCCO[N+](=O)[O-] + [H] (hydrogen atom)	91.4
C-C	[C]#CC + [CH2]CO[N+](=O)[O-]	124.6
C-C	[CH3] (methyl radical) + [C]#CCCO[N+](=O)[O-]	126.2

### CC(=O)NC(C)O[N+](=O)[O-]

bond	radicals formed	enthalpy of homolysis (kcal/mol)
N-O	CC(=O)NC(C)[O] + O=[N+][O-]	39.6
C-O	C[CH]NC(C)=O + [O][N+](=O)[O-]	79.3
C-C	[CH3] (methyl radical) + CC(N[C]=O)O[N+](=O)[O-]	89.2
C-N	C[C]=O (acetyl radical) + CC([NH])O[N+](=O)[O-]	96.1
C-H	[CH2]C(=O)NC(C)O[N+](=O)[O-] + [H] (hydrogen atom)	98.5
C-H	[CH2]C(NC(C)=O)O[N+](=O)[O-] + [H] (hydrogen atom)	102.9
N-H	CC(=O)[N]C(C)O[N+](=O)[O-] + [H] (hydrogen atom)	108.5

### CC(=O)OCCO[N+](=O)[O-]

bond	radicals formed	enthalpy of homolysis (kcal/mol)
N-O	CC(=O)OCC[O] + O=[N+][O-]	41.7
C-O	[CH2]COC(C)=O + [O][N+](=O)[O-]	83.2
C-O	CC([O])=O + [CH2]CO[N+](=O)[O-]	88.9
C-C	[CH2]OC(C)=O + [CH2]O[N+](=O)[O-]	89.3
C-C	[CH3] (methyl radical) + O=[C]OCCO[N+](=O)[O-]	95.8
C-H	CC(=O)O[CH]CO[N+](=O)[O-] + [H] (hydrogen atom)	98.0
C-H	[CH2]C(=O)OCCO[N+](=O)[O-] + [H] (hydrogen atom)	98.9
C-O	C[C]=O (acetyl radical) + [O]CCO[N+](=O)[O-]	101.3

### CC(CCO)O[N+](=O)[O-]

bond	radicals formed	enthalpy of homolysis (kcal/mol)
N-O	CC([O])CCO + O=[N+][O-]	41.7
C-O	C[CH]CCO + [O][N+](=O)[O-]	85.1
C-C	[CH2]C(C)O[N+](=O)[O-] + [CH2]O	88.1
C-O	[CH2]CC(C)O[N+](=O)[O-] + [OH] (hydroxyl radical)	95.0
C-H	CC(C[CH]O)O[N+](=O)[O-] + [H] (hydrogen atom)	95.7
C-H	CC([CH]CO)O[N+](=O)[O-] + [H] (hydrogen atom)	99.7
C-H	[CH2]C(CCO)O[N+](=O)[O-] + [H] (hydrogen atom)	102.9
O-H	CC(CC[O])O[N+](=O)[O-] + [H] (hydrogen atom)	105.5